Computed conformers (gas phase, atoms numbered as in the SMILES, hydrogens last, ±0.1 kcal/mol):

**C=CC/C=C\S(C)(=O)=O**

conformer  shape                                                  ΔE (kcal/mol)
1          C1-C2-C3-C4 11°; C2-C3-C4-C5 -110°; C4-C5-S6-C7 73°    0.00
2          C1-C2-C3-C4 112°; C2-C3-C4-C5 99°; C4-C5-S6-C7 88°     0.11
3          C1-C2-C3-C4 116°; C2-C3-C4-C5 117°; C4-C5-S6-C7 -79°   0.72
4          C1-C2-C3-C4 111°; C2-C3-C4-C5 -118°; C4-C5-S6-C7 -81°  0.74
5          C1-C2-C3-C4 110°; C2-C3-C4-C5 96°; C4-C5-S6-C7 -121°   0.88

**Cc1c(C(N)=O)cccc1-c1ccccc1**

conformer  shape                                                       ΔE (kcal/mol)
1          C2-C3-C4-N5 140°; C3-C4-N5-H20 -175°; C9-C10-C11-C12 -124°  0.00
2          C2-C3-C4-N5 137°; C3-C4-N5-H20 -18°; C9-C10-C11-C12 -65°    0.77
3          C2-C3-C4-N5 46°; C3-C4-N5-H20 171°; C9-C10-C11-C12 -57°     1.30

**C=C(C)[C@@H]1NC(=O)[C@H]1[Si](C)(C)C**

conformer  shape                                  ΔE (kcal/mol)
1          C1-C2-C4-N5 0°; C6-C8-Si9-C10 -72°     0.00
2          C1-C2-C4-N5 -141°; C6-C8-Si9-C10 -75°  0.23
3          C1-C2-C4-N5 129°; C6-C8-Si9-C10 -72°   1.81

**C#CCC(=C)CO/C=C/CCl**

conformer  shape                                                                                       ΔE (kcal/mol)
1          C2-C3-C4-C5 2°; C3-C4-C6-O7 -55°; C4-C6-O7-C8 177°; C6-O7-C8-C9 2°; C8-C9-C10-Cl11 113°     0.00
2          C2-C3-C4-C5 -2°; C3-C4-C6-O7 57°; C4-C6-O7-C8 -177°; C6-O7-C8-C9 0°; C8-C9-C10-Cl11 114°    0.05
3          C2-C3-C4-C5 -122°; C3-C4-C6-O7 56°; C4-C6-O7-C8 -178°; C6-O7-C8-C9 1°; C8-C9-C10-Cl11 114°  0.07
4          C2-C3-C4-C5 -1°; C3-C4-C6-O7 42°; C4-C6-O7-C8 74°; C6-O7-C8-C9 -2°; C8-C9-C10-Cl11 -112°    0.28
5          C2-C3-C4-C5 -2°; C3-C4-C6-O7 42°; C4-C6-O7-C8 72°; C6-O7-C8-C9 0°; C8-C9-C10-Cl11 112°      0.39